Enthalpies of isomers of C13H24ClNO3S, computed (gas phase, 298.15 K, ±1.2 kJ/mol)

| isomer | relative enthalpy (kJ/mol) |
| --- | --- |
| CC(=O)[C@]1(SCO)C[C@@H](Cl)[C@H](CO)[C@](C)(N(C)C)C1 | 8 |
| CC(=O)[C@]1(SCO)C[C@@H](Cl)[C@H](CO)[C@@](C)(N(C)C)C1 | 6 |
| CC(=O)[C@]1(SCO)C[C@H](Cl)[C@@H](CO)[C@@](C)(N(C)C)C1 | 11 |
| CC(=O)[C@]1(SCO)C[C@H](Cl)[C@@H](CO)[C@](C)(N(C)C)C1 | 0 |